**Torsional profiles of CC(=O)[C@@H]1CSCS1 (computed, gas phase, the rest relaxed at each angle, atoms numbered as in the SMILES, hydrogens last, machine-learned potential, ±0.4 kJ/mol)**

| C1-C2-C4-C5 angle (degrees) | torsional energy (kJ/mol) |
| --- | --- |
| 0 | 14.4 |
| 30 | 10.6 |
| 60 | 6.6 |
| 90 | 5.7 |
| 120 | 2.6 |
| 150 | 1.6 |
| 180 | 1.8 |
| 210 | 0.5 |
| 240 | 9.1 |
| 270 | 9.3 |
| 300 | 8.2 |
| 330 | 12.0 |